Computed bond lengths and angles (isolated molecules, atoms numbered as in the SMILES, hydrogens last)

N#CC[C@@H]1C(=O)OC[C@H]1[C@H]1CO1:

| bond | length (Å) |
| --- | --- |
| N1#C2 | 1.156 |
| C2-C3 | 1.462 |
| C3-C4 | 1.523 |
| C4-C5 | 1.522 |
| C5=O6 | 1.195 |
| C5-O7 | 1.349 |
| O7-C8 | 1.439 |
| C8-C9 | 1.528 |
| C9-C10 | 1.498 |
| C10-C11 | 1.457 |
| C11-O12 | 1.434 |
| C9-C4 | 1.525 |
| O12-C10 | 1.428 |

| angle | value (degrees) |
| --- | --- |
| N1-C2-C3 | 178.2 |
| C2-C3-C4 | 111.8 |
| C3-C4-C5 | 110.5 |
| C3-C4-C9 | 117.4 |
| C5-C4-C9 | 102.6 |
| C4-C5-O6 | 127.1 |
| C4-C5-O7 | 109.5 |
| O6-C5-O7 | 123.4 |
| C5-O7-C8 | 110.2 |
| O7-C8-C9 | 105.7 |
| C8-C9-C10 | 112.6 |
| C8-C9-C4 | 100.9 |
| C10-C9-C4 | 115.1 |
| C9-C10-C11 | 122.0 |

N#CC[C@@H]1C(=O)OC[C@H]1C=O:

| bond | length (Å) |
| --- | --- |
| N1#C2 | 1.156 |
| C2-C3 | 1.463 |
| C3-C4 | 1.525 |
| C4-C5 | 1.519 |
| C5=O6 | 1.193 |
| C5-O7 | 1.356 |
| O7-C8 | 1.432 |
| C8-C9 | 1.537 |
| C9-C10 | 1.505 |
| C10=O11 | 1.207 |
| C9-C4 | 1.517 |

| angle | value (degrees) |
| --- | --- |
| N1-C2-C3 | 176.6 |
| C2-C3-C4 | 111.6 |
| C3-C4-C5 | 112.5 |
| C3-C4-C9 | 117.4 |
| C5-C4-C9 | 102.7 |
| C4-C5-O6 | 127.5 |
| C4-C5-O7 | 109.5 |
| O6-C5-O7 | 123.0 |
| C5-O7-C8 | 110.6 |
| O7-C8-C9 | 105.2 |
| C8-C9-C10 | 112.8 |
| C8-C9-C4 | 101.7 |
| C10-C9-C4 | 114.6 |
| C9-C10-O11 | 123.4 |

N#CC[C@@H]1C(=O)OC[C@@H]1CCO:

| bond | length (Å) |
| --- | --- |
| N1#C2 | 1.156 |
| C2-C3 | 1.462 |
| C3-C4 | 1.522 |
| C4-C5 | 1.516 |
| C5=O6 | 1.195 |
| C5-O7 | 1.357 |
| O7-C8 | 1.440 |
| C8-C9 | 1.528 |
| C9-C10 | 1.534 |
| C10-C11 | 1.516 |
| C11-O12 | 1.422 |
| C9-C4 | 1.534 |

| angle | value (degrees) |
| --- | --- |
| N1-C2-C3 | 177.3 |
| C2-C3-C4 | 110.6 |
| C3-C4-C5 | 112.4 |
| C3-C4-C9 | 119.3 |
| C5-C4-C9 | 103.3 |
| C4-C5-O6 | 128.3 |
| C4-C5-O7 | 108.8 |
| O6-C5-O7 | 122.9 |
| C5-O7-C8 | 109.8 |
| O7-C8-C9 | 105.9 |
| C8-C9-C10 | 112.8 |
| C8-C9-C4 | 99.3 |
| C10-C9-C4 | 117.1 |
| C9-C10-C11 | 116.8 |

N#CC[C@@H]1C(=O)OC[C@H]1CCO:

| bond | length (Å) |
| --- | --- |
| N1#C2 | 1.157 |
| C2-C3 | 1.461 |
| C3-C4 | 1.530 |
| C4-C5 | 1.525 |
| C5=O6 | 1.196 |
| C5-O7 | 1.350 |
| O7-C8 | 1.435 |
| C8-C9 | 1.527 |
| C9-C10 | 1.522 |
| C10-C11 | 1.513 |
| C11-O12 | 1.423 |
| C9-C4 | 1.528 |

| angle | value (degrees) |
| --- | --- |
| N1-C2-C3 | 177.0 |
| C2-C3-C4 | 112.2 |
| C3-C4-C5 | 111.0 |
| C3-C4-C9 | 120.0 |
| C5-C4-C9 | 102.3 |
| C4-C5-O6 | 127.4 |
| C4-C5-O7 | 109.7 |
| O6-C5-O7 | 123.0 |
| C5-O7-C8 | 109.7 |
| O7-C8-C9 | 106.2 |
| C8-C9-C10 | 111.3 |
| C8-C9-C4 | 100.4 |
| C10-C9-C4 | 118.7 |
| C9-C10-C11 | 115.2 |

N#CC[C@@H]1C(=O)OC[C@H]1CF:

| bond | length (Å) |
| --- | --- |
| N1#C2 | 1.156 |
| C2-C3 | 1.462 |
| C3-C4 | 1.524 |
| C4-C5 | 1.520 |
| C5=O6 | 1.195 |
| C5-O7 | 1.349 |
| O7-C8 | 1.437 |
| C8-C9 | 1.530 |
| C9-C10 | 1.512 |
| C10-F11 | 1.389 |
| C9-C4 | 1.526 |

| angle | value (degrees) |
| --- | --- |
| N1-C2-C3 | 177.7 |
| C2-C3-C4 | 111.9 |
| C3-C4-C5 | 109.8 |
| C3-C4-C9 | 117.3 |
| C5-C4-C9 | 103.0 |
| C4-C5-O6 | 127.0 |
| C4-C5-O7 | 109.8 |
| O6-C5-O7 | 123.1 |
| C5-O7-C8 | 110.4 |
| O7-C8-C9 | 106.0 |
| C8-C9-C10 | 112.7 |
| C8-C9-C4 | 101.6 |
| C10-C9-C4 | 115.3 |
| C9-C10-F11 | 109.3 |

N#CC[C@@H]1COC(=O)C1:

| bond | length (Å) |
| --- | --- |
| N1#C2 | 1.156 |
| C2-C3 | 1.462 |
| C3-C4 | 1.532 |
| C4-C5 | 1.528 |
| C5-O6 | 1.436 |
| O6-C7 | 1.358 |
| C7=O8 | 1.193 |
| C7-C9 | 1.517 |
| C9-C4 | 1.523 |

| angle | value (degrees) |
| --- | --- |
| N1-C2-C3 | 177.5 |
| C2-C3-C4 | 111.5 |
| C3-C4-C5 | 111.6 |
| C3-C4-C9 | 110.5 |
| C5-C4-C9 | 100.8 |
| C4-C5-O6 | 105.4 |
| C5-O6-C7 | 110.2 |
| O6-C7-O8 | 122.6 |
| O6-C7-C9 | 109.0 |
| O8-C7-C9 | 128.4 |
| C7-C9-C4 | 103.3 |